Conformers (computed, gas phase, atoms numbered as in the SMILES, hydrogens last, from a machine-learned potential, ±0.4 kJ/mol):

C#C[C@H](O)[Si@](C)(CC(F)(F)F)[C@H]1CCCN[C@H]1C:

conformer: shape | ΔE (kJ/mol)
1: C2-C3-O4-H21 55°; C2-C3-Si5-C6 -50°; C3-Si5-C7-C8 79°; Si5-C7-C8-F9 -172°; C3-Si5-C12-C13 136°; Si5 on C12 axial; C18 on C17 equatorial | 0.0
2: C2-C3-O4-H21 51°; C2-C3-Si5-C6 63°; C3-Si5-C7-C8 -71°; Si5-C7-C8-F9 -70°; C3-Si5-C12-C13 -178°; Si5 on C12 equatorial; C18 on C17 axial | 0.5
3: C2-C3-O4-H21 177°; C2-C3-Si5-C6 179°; C3-Si5-C7-C8 141°; Si5-C7-C8-F9 -64°; C3-Si5-C12-C13 158°; Si5 on C12 axial; C18 on C17 equatorial | 3.1
4: C2-C3-O4-H21 -61°; C2-C3-Si5-C6 173°; C3-Si5-C7-C8 72°; Si5-C7-C8-F9 180°; C3-Si5-C12-C13 -167°; Si5 on C12 equatorial; C18 on C17 axial | 3.3
5: C2-C3-O4-H21 50°; C2-C3-Si5-C6 58°; C3-Si5-C7-C8 -71°; Si5-C7-C8-F9 -75°; C3-Si5-C12-C13 62°; Si5 on C12 equatorial; C18 on C17 axial | 3.5

C#C[C@H](O)[Si@](C)(CC(F)(F)F)[C@H]1CCCN[C@@H]1C:

1: C2-C3-O4-H21 -77°; C2-C3-Si5-C6 -44°; C3-Si5-C7-C8 -170°; Si5-C7-C8-F9 -171°; C3-Si5-C12-C13 -77°; Si5 on C12 axial; C18 on C17 axial; hydrogen bond O4-H···N16 1.83 Å | 0.0
2: C2-C3-O4-H21 -77°; C2-C3-Si5-C6 -45°; C3-Si5-C7-C8 87°; Si5-C7-C8-F9 -172°; C3-Si5-C12-C13 -76°; Si5 on C12 axial; C18 on C17 axial; hydrogen bond O4-H···N16 1.84 Å | 3.9
3: C2-C3-O4-H21 47°; C2-C3-Si5-C6 58°; C3-Si5-C7-C8 -178°; Si5-C7-C8-F9 -176°; C3-Si5-C12-C13 -87°; Si5 on C12 equatorial; C18 on C17 equatorial | 14.2
4: C2-C3-O4-H21 53°; C2-C3-Si5-C6 -70°; C3-Si5-C7-C8 83°; Si5-C7-C8-F9 -52°; C3-Si5-C12-C13 -86°; Si5 on C12 equatorial; C18 on C17 equatorial | 16.9
5: C2-C3-O4-H21 53°; C2-C3-Si5-C6 -176°; C3-Si5-C7-C8 142°; Si5-C7-C8-F9 175°; C3-Si5-C12-C13 155°; Si5 on C12 equatorial; C18 on C17 equatorial | 18.1

C#C[C@H](O)[Si@](C)(CC(F)(F)F)[C@@H]1CCCN[C@@H]1C:

1: C2-C3-O4-H21 -74°; C2-C3-Si5-C6 -32°; C3-Si5-C7-C8 159°; Si5-C7-C8-F9 170°; C3-Si5-C12-C13 92°; Si5 on C12 axial; C18 on C17 equatorial; hydrogen bond O4-H···N16 1.84 Å | 0.0
2: C2-C3-O4-H21 55°; C2-C3-Si5-C6 -68°; C3-Si5-C7-C8 87°; Si5-C7-C8-F9 -53°; C3-Si5-C12-C13 -139°; Si5 on C12 axial; C18 on C17 equatorial | 12.8
3: C2-C3-O4-H21 54°; C2-C3-Si5-C6 -70°; C3-Si5-C7-C8 81°; Si5-C7-C8-F9 -51°; C3-Si5-C12-C13 174°; Si5 on C12 equatorial; C18 on C17 axial | 18.9
4: C2-C3-O4-H21 48°; C2-C3-Si5-C6 171°; C3-Si5-C7-C8 -176°; Si5-C7-C8-F9 -53°; C3-Si5-C12-C13 51°; Si5 on C12 equatorial; C18 on C17 axial | 21.4
5: C2-C3-O4-H21 165°; C2-C3-Si5-C6 -46°; C3-Si5-C7-C8 -60°; Si5-C7-C8-F9 -59°; C3-Si5-C12-C13 -42°; Si5 on C12 axial; C18 on C17 equatorial | 23.1

CC(=O)N[C@H](Nc1ccncn1)c1ccc2conc2c1:

1: C1-C2-N4-C5 171°; C2-N4-C5-N6 -68°; N4-C5-N6-C7 -57°; C5-N6-C7-C8 167°; N4-C5-C13-C14 159° | 0.0
2: C1-C2-N4-C5 173°; C2-N4-C5-N6 -69°; N4-C5-N6-C7 -56°; C5-N6-C7-C8 167°; N4-C5-C13-C14 157° | 0.1
3: C1-C2-N4-C5 168°; C2-N4-C5-N6 -76°; N4-C5-N6-C7 -51°; C5-N6-C7-C8 171°; N4-C5-C13-C14 -44° | 1.0
4: C1-C2-N4-C5 -174°; C2-N4-C5-N6 -61°; N4-C5-N6-C7 169°; C5-N6-C7-C8 -164°; N4-C5-C13-C14 80°; hydrogen bond N6-H···O3 2.16 Å | 10.8

O=S(=O)(CC(F)(F)F)c1ccc(S)cc1:

1: O1-S2-C4-C5 -44°; S2-C4-C5-F6 65°; O1-S2-C9-C10 -162°; C11-C12-S13-H20 180° | 0.0
2: O1-S2-C4-C5 169°; S2-C4-C5-F6 171°; O1-S2-C9-C10 153°; C11-C12-S13-H20 1° | 0.3
3: O1-S2-C4-C5 -62°; S2-C4-C5-F6 50°; O1-S2-C9-C10 -161°; C11-C12-S13-H20 0° | 0.5
4: O1-S2-C4-C5 -67°; S2-C4-C5-F6 179°; O1-S2-C9-C10 -24°; C11-C12-S13-H20 177° | 6.7

N#CC(=O)CCl:

1: C2-C3-C5-Cl6 -54° | 0.0
2: C2-C3-C5-Cl6 179° | 0.3

8
N#CC(=O)CCl conformer 1, 0.0 kJ/mol
N 0.30 2.52 0.77
C -0.06 1.55 0.25
C -0.55 0.30 -0.36
O -1.47 0.32 -1.14
C 0.15 -0.96 0.07
Cl 1.89 -0.80 -0.18
H -0.23 -1.79 -0.53
H -0.03 -1.14 1.13

8
N#CC(=O)CCl conformer 2, 0.3 kJ/mol
N 0.81 2.02 -1.60
C 0.17 1.23 -1.04
C -0.60 0.20 -0.31
O -1.79 0.09 -0.46
C 0.27 -0.63 0.60
Cl -0.66 -1.82 1.50
H 0.77 0.04 1.30
H 1.02 -1.13 0.00